Computed bond lengths and angles (gas phase, atoms numbered as in the SMILES, hydrogens last)

C=CC[C@@H](C)[C@@H](O/C=C\[C@@]1([N+](=O)[O-])CCNCS1)c1nnns1

bond: length (Å)
C1=C2: 1.332
C2-C3: 1.497
C3-C4: 1.534
C4-C5: 1.523
C4-C6: 1.529
C6-O7: 1.423
O7-C8: 1.358
C8=C9: 1.333
C9-C10: 1.504
C10-N11: 1.544
N11=O12: 1.218
N11-O13: 1.217
C10-C14: 1.524
C14-C15: 1.529
C15-N16: 1.456
N16-C17: 1.431
C17-S18: 1.841
C6-C19: 1.501
C19:N20: 1.307
N20:N21: 1.358
N21:N22: 1.278
N22:S23: 1.679
S18-C10: 1.826
S23:C19: 1.697

angle: value (degrees)
C1-C2-C3: 124.1
C2-C3-C4: 112.2
C3-C4-C5: 111.8
C3-C4-C6: 111.2
C5-C4-C6: 109.7
C4-C6-O7: 108.2
C4-C6-C19: 112.5
O7-C6-C19: 109.3
C6-O7-C8: 117.0
O7-C8-C9: 120.1
C8-C9-C10: 122.7
C9-C10-N11: 108.2
C9-C10-C14: 113.7
C9-C10-S18: 111.2

C=CC[C@@H](C)[C@@]1(C(C)=O)CN[C@H]2c3cocc3[C@H](NC)N[C@@]21Cl

bond: length (Å)
C1=C2: 1.332
C2-C3: 1.501
C3-C4: 1.547
C4-C5: 1.524
C4-C6: 1.552
C6-C7: 1.546
C7-C8: 1.509
C7=O9: 1.212
C6-C10: 1.561
C10-N11: 1.485
N11-C12: 1.449
C12-C13: 1.478
C13:C14: 1.353
C14:O15: 1.362
O15:C16: 1.361
C16:C17: 1.354
C17-C18: 1.502
C18-N19: 1.442
N19-C20: 1.459
C18-N21: 1.482
N21-C22: 1.391
C22-Cl23: 1.912
C22-C6: 1.548
C22-C12: 1.529
C17:C13: 1.434

angle: value (degrees)
C1-C2-C3: 123.3
C2-C3-C4: 116.4
C3-C4-C5: 111.2
C3-C4-C6: 112.9
C5-C4-C6: 115.4
C4-C6-C7: 109.9
C4-C6-C10: 110.0
C4-C6-C22: 116.7
C7-C6-C10: 113.1
C7-C6-C22: 106.9
C10-C6-C22: 100.1
C6-C7-C8: 119.9
C6-C7-O9: 119.9
C8-C7-O9: 120.2